Enthalpies of isomers (calculated, isolated molecules, 298.15 K, machine-learned potential, ±0.2 kcal/mol):

**C7H11ClF3N**

isomer: relative enthalpy (kcal/mol)
- FC(F)(F)[C@H]1CCN[C@H](Cl)CC1: 0.0
- FC(F)(F)[C@H]1CCN[C@@H](Cl)CC1: 2.1

**C5H7NO4**

- O=C(O)C[C@H]1N[C@@H]1C(=O)O: 0.0
- O=C(O)C[C@H]1N[C@H]1C(=O)O: 1.5

**C8H8BrN**

- Br[C@H]1C[C@@H]1c1ccncc1: 0.0
- Br[C@H]1C[C@H]1c1ccncc1: 0.4

**C14H20O2Si**

- COc1ccc(CC(=O)/C=C/[Si](C)(C)C)cc1: 0.0
- COc1ccc(CC(=O)/C=C\[Si](C)(C)C)cc1: 0.8